Calculated enthalpies of isomers (gas phase, 298.15 K, ±0.009 eV)

C7H14N2S

| isomer | relative enthalpy (eV) |
| --- | --- |
| C=C[C@H](CN)N/C=C/SC | 0.042 |
| C=C[C@H](CN)N/C=C\SC | 0.000 |

C10H21N

| isomer | relative enthalpy (eV) |
| --- | --- |
| CC[C@H]1CCC[C@H](NC)CC1 | 0.003 |
| CC[C@H]1CCC[C@@H](NC)CC1 | 0.000 |